# Computed geometry (isolated molecules, Å, at the energy minimum)

19
C8H8FNS
H -0.3098 1.8594 2.8521
C 1.7829 1.1471 -0.2294
C -0.1762 0.6940 1.0548
C 0.2013 -0.6096 -1.0548
N 1.3884 2.3572 1.8098
C 2.1209 2.0980 0.7210
C 0.6014 0.4207 -0.0718
H 2.4177 0.9708 -1.0854
H -1.0876 0.1508 1.2530
C -1.2720 -0.9180 -1.2094
H 3.0251 2.6814 0.6078
F -1.5149 -2.1965 0.7807
S 1.2973 -1.4195 -1.9468
H -1.8904 -0.1305 -0.7804
H -1.0099 -3.0438 -0.9717
H -1.4882 -0.9778 -2.2760
H -2.6977 -2.4840 -0.8140
C 0.2678 1.6503 1.9612
C -1.6562 -2.2502 -0.6007
SMILES: FCCC(=S)c1ccncc1

13
C4H6N2Si
C 0.2462 0.9410 -1.8026
N -0.7789 1.7272 -1.4653
C 0.2124 -0.2885 0.1175
H 0.2697 -1.7993 2.3896
Si 0.9878 -1.6877 1.1045
H 2.4079 -1.3840 1.3465
N 0.7727 -0.0482 -1.0860
H 0.6988 1.1310 -2.7668
C -0.8648 0.4734 0.5600
C -1.3281 1.4801 -0.2769
H -2.1616 2.1090 0.0096
H -1.3252 0.2917 1.5206
H 0.8632 -2.9457 0.3495
SMILES: [SiH3]c1ccncn1

38
C10H18ClN5O4
O -1.8496 3.1418 -1.0010
H -3.8940 1.2188 0.1587
H 0.5356 -0.7020 -3.2227
H 1.8568 0.5968 0.2562
H -2.3933 2.4873 1.5786
C 1.5191 -0.3659 0.6363
H 0.4141 -2.3975 -1.2376
C 2.0918 -1.5038 -0.2150
H -1.9231 -0.6497 4.1541
O -3.6495 0.6722 2.9071
H -0.6047 -0.0760 3.1866
H -1.1006 0.7202 -2.2823
H 0.0089 1.4688 -0.2542
C 0.6746 -0.4808 -2.1648
N -1.5572 0.0159 3.4970
C -0.5852 0.5467 -0.2041
H 6.2658 -2.2757 -0.3365
C 1.2441 -1.7319 -1.4842
O 5.6765 -1.5977 -0.6743
N -1.8888 0.8215 0.3785
C -0.6790 -0.0301 -1.6106
C -1.8280 1.5583 1.6433
O -3.8193 2.8121 -1.8541
N -2.8728 2.4941 -1.1582
H -1.3575 -0.8889 -1.6034
H 1.8666 -2.2807 -2.1911
H 1.3892 0.3465 -2.1266
H -0.3246 -1.2371 0.7893
H 2.0878 -2.4187 0.3789
N 0.1019 -0.3198 0.7469
N 4.4236 -2.0345 -0.2306
Cl 2.2537 -0.4690 2.2946
C -2.9859 1.1320 -0.4319
C -2.4432 0.7118 2.7440
H -3.1445 0.4291 -1.2422
H 3.7673 -0.3068 -1.1212
H -0.7913 1.8030 1.8630
C 3.5147 -1.2104 -0.5665
SMILES: NC(=O)CN(C[N+](=O)[O-])[C@@H]1CCC[C@@H](/C=N/O)[C@H](Cl)N1

38
C10H18ClN5O4
C -1.3897 3.0418 1.8598
O -3.4620 0.0056 0.9023
N -0.4584 -0.6360 0.2845
C -2.3649 1.0111 -0.9902
N -1.8745 2.0040 2.5764
N -1.4103 1.4832 -0.0970
C -1.4190 2.8588 0.3429
H -1.2251 -0.6601 0.9472
C -0.1490 0.7699 0.0284
C 0.7367 0.9558 -1.2001
H 0.3594 1.2150 0.8967
O 2.8965 -4.2259 -1.0422
O -4.3912 -0.1800 -1.0444
H 2.5763 -1.8554 -1.9364
H -1.9755 2.1317 3.5671
H -2.3537 1.2479 2.1137
H 0.8752 -1.4868 -2.1016
N -3.5102 0.2040 -0.3029
H 3.1214 -2.1428 1.3678
H -2.9127 1.7923 -1.5113
H 3.5049 -4.9511 -1.1996
O -0.9551 4.0690 2.3437
H 2.6206 0.2887 -0.3505
H 0.9921 2.0162 -1.2590
H 2.6092 0.4687 -2.0829
Cl 0.0525 -2.4417 2.1455
N 3.4524 -3.6162 0.0936
H 0.8612 -3.0480 -0.4117
H 1.3349 -0.6629 1.3898
H -0.5744 3.4300 -0.0489
C 1.7343 -1.3781 -1.4385
C 0.6653 -1.3528 0.8641
C 2.7287 -2.6428 0.4895
H -1.9778 0.2858 -1.7011
C 2.0118 0.1146 -1.2425
C 1.4529 -2.1717 -0.1470
H 0.1458 0.7166 -2.0883
H -2.3285 3.3415 -0.0167
SMILES: NC(=O)CN(C[N+](=O)[O-])[C@@H]1CCC[C@@H](/C=N\O)[C@H](Cl)N1

38
C10H18ClN5O4
N 1.0682 0.3539 3.9081
H -1.0718 -0.0354 -6.3788
H 2.8117 -1.5870 -0.4526
H 1.6638 0.1109 4.6780
C -0.0449 -0.9620 -2.3353
N -0.6639 -0.3173 -4.5845
H -0.2849 2.6629 2.5367
C 1.4537 -0.9504 -1.9820
C -0.7759 0.3052 -1.8969
Cl -2.5787 -0.1596 -1.6865
C -0.0887 0.0639 0.4616
H 0.9298 2.3002 1.3334
C 1.3523 -0.4135 0.5602
H 2.0069 0.4594 0.5274
C 0.3376 1.8612 2.1361
H -0.8198 1.0310 -2.7000
O -0.6843 -0.7752 -5.9062
C 1.7436 -1.3882 -0.5468
H -0.7511 -0.8055 0.3836
H -2.2150 1.7054 2.4091
H 1.9552 -1.6528 -2.6510
C -0.2162 -1.2147 -3.8041
N -2.3243 -0.3230 2.8809
H -2.5049 0.6077 1.0356
H -0.4953 -1.8129 -1.8164
H 1.4975 -0.9008 1.5243
C 1.3217 1.5004 3.2478
N -0.2449 0.9006 -0.7414
H 0.2963 -0.2395 3.6475
O -3.5118 -0.3455 3.1345
H -0.7208 1.7641 -0.5255
H 1.8721 0.0358 -2.1884
O 2.2383 2.2578 3.5064
C -1.8793 0.8014 1.9078
H 0.0880 -2.1817 -4.1989
N -0.5080 0.7918 1.6407
H 1.2384 -2.3434 -0.3746
O -1.4907 -1.1054 3.3101
SMILES: NC(=O)CN(C[N+](=O)[O-])[C@@H]1CCC[C@H](/C=N/O)[C@@H](Cl)N1

33
C11H18N4
C 1.9659 0.5424 -2.5855
H -1.8868 -0.3961 3.5497
H -1.2687 -2.5919 -1.6447
H 1.5520 -3.1167 -0.6115
N -1.4566 -0.7940 0.5177
N 0.1360 2.6775 2.6198
C 1.3611 -1.8921 -2.3656
H 0.2591 3.3302 0.5710
H 0.7414 -3.9229 -1.9442
H 2.2250 1.4522 -2.0514
C 0.5264 -0.2325 -0.6770
C -0.4746 -1.1417 -0.3209
N 0.5298 1.0046 -0.1676
H 1.0990 0.7533 -3.2134
H -1.3577 3.1922 1.2717
C -0.4461 1.3500 0.6686
C -0.5083 -2.5446 -0.8597
H -2.8760 1.7924 1.8954
H 2.7961 0.2638 -3.2345
C -0.3678 2.7384 1.2411
H -1.3218 1.1347 3.5875
C -1.4576 0.4401 1.0191
H 1.0964 2.3564 2.6080
H 2.5400 -0.7599 -0.9931
C 0.8386 -2.9687 -1.4268
N -2.1474 0.5721 3.4089
C -2.5430 0.7619 2.0142
H 2.2662 -2.2209 -2.8779
H 0.1458 3.6047 3.0243
C 1.6550 -0.5941 -1.6188
H -3.3891 0.1126 1.7984
H -0.8443 -3.2076 -0.0631
H 0.6119 -1.6957 -3.1397
SMILES: C[C@@H]1CCCc2nc(CN)c(CN)nc21